Computed bonds broken and formed (isolated molecules, 298.15 K, bond dissociation enthalpies in kcal/mol, ±0.6 kcal/mol)

CC(C)N1CCC(CN)CC1 + Br -> CC(C)N1CCC(Br)CC1 + CN: ΔH 3.9 kcal/mol
  broken: C-C in CC(C)N1CCC(CN)CC1 81.7, Br-H in Br 87.2
  formed: C-Br in CC(C)N1CCC(Br)CC1 72.3, C-H in CN 92.7

CS(=O)(=O)c1csc(C(N)=O)n1 + CCl -> CNC(=O)c1nc(S(C)(=O)=O)cs1 + Cl: ΔH -2.7 kcal/mol
  broken: N-H in CS(=O)(=O)c1csc(C(N)=O)n1 117.0, C-Cl in CCl 83.6
  formed: N-C in CNC(=O)c1nc(S(C)(=O)=O)cs1 100.3, H-Cl in Cl 103.0

CC(=O)c1cccc(C(=O)NCC(C)(C)C)c1 + C -> CC + CC(C)(C)CNC(=O)c1cccc(C=O)c1: ΔH 8.9 kcal/mol
  broken: C-C in CC(=O)c1cccc(C(=O)NCC(C)(C)C)c1 85.5, C-H in C 104.7
  formed: C-C in CC 90.0, C-H in CC(C)(C)CNC(=O)c1cccc(C=O)c1 91.3

C=Cc1ccnc(C(C)=O)n1 + CCl -> C + C=Cc1cc(Cl)nc(C(C)=O)n1: ΔH -6.5 kcal/mol
  broken: H-C in C=Cc1ccnc(C(C)=O)n1 107.0, C-Cl in CCl 83.6
  formed: H-C in C 104.7, C-Cl in C=Cc1cc(Cl)nc(C(C)=O)n1 92.4

CSc1ccc(C(C)C)o1 + Cl -> CSc1oc(C(C)C)cc1Cl + [H][H]: ΔH 17.7 kcal/mol
  broken: C-H in CSc1ccc(C(C)C)o1 119.9, Cl-H in Cl 103.0
  formed: C-Cl in CSc1oc(C(C)C)cc1Cl 101.1, H-H in [H][H] 104.1